Computed geometry (isolated molecules, Å, at the energy minimum)

38
C12H17N6O2P
H 3.5912 0.8477 -3.3616
C 0.0326 0.6540 0.5679
H 2.2033 1.3021 -1.3314
C -0.4088 1.2176 -0.8077
O -0.7562 -0.5075 0.9036
C 4.2160 -0.8125 -1.1007
H 1.8550 3.8147 1.0157
C 0.0073 1.6012 1.7379
H 4.9847 -1.4211 -1.5753
H 2.2068 0.0781 -4.1612
H -2.4142 1.7237 0.9647
H -0.1506 2.2730 -0.8615
C -4.1488 -1.5462 1.7283
H -0.0479 -0.4443 -1.9059
H -0.5956 1.3374 2.5973
N -4.5733 -2.8030 1.9752
C 1.6846 0.3462 -1.2084
N -4.1915 0.7913 1.4480
H 4.0857 -1.1744 -0.0818
C 3.1062 -0.1059 -3.5761
H 1.4160 -0.9746 0.5150
H -1.4759 1.1035 -0.9755
C 1.4470 0.0930 0.2919
N -2.3460 -2.8625 1.5188
C -4.8393 -0.3117 1.7187
N -3.4631 -3.4957 1.8314
C -2.8482 0.7576 1.1725
N 0.3547 0.4837 -1.8096
P 2.6453 -0.9916 -2.0374
H 4.5551 0.2245 -1.0726
O 1.4446 2.9856 0.7594
N 0.6523 2.6919 1.8830
H 2.2009 0.5638 0.9171
H -3.4632 -4.4943 1.9553
C -2.0791 -0.3856 1.1539
H -5.8978 -0.2479 1.9310
C -2.7713 -1.5873 1.4466
H 3.7813 -0.7244 -4.1667

Structure: CP(C)[C@@H]1C[C@](/C=N\O)(Oc2cncc3n[nH]nc23)CN1

17
C6H8O3
C -0.0759 -0.4020 0.3045
H -0.6026 -1.2505 0.7176
C -2.3315 0.9409 -2.2614
C 1.2522 -0.0894 0.8525
H 0.0018 1.1910 -1.0300
O 1.9669 0.8202 0.5037
H -1.7539 1.7756 -2.6325
O 1.5915 -0.9629 1.8201
O -3.5147 0.8292 -2.9036
C 2.8737 -0.7228 2.4050
H 3.0025 -1.4973 3.1523
H 2.9023 0.2624 2.8631
H 3.6524 -0.7840 1.6492
H -3.9974 0.0769 -2.5494
H -2.4906 -0.6866 -0.9352
C -0.5941 0.3575 -0.6737
C -1.8824 0.1419 -1.2820

Structure: COC(=O)/C=C/C=C/O

21
C6H12FNS
H 1.6023 0.5268 1.3066
H -0.4274 -3.0334 -0.7056
H -0.3869 -0.7179 2.0030
N -0.0572 -1.1388 -0.0093
F -2.1542 -2.1873 -0.1369
C 0.6781 1.6302 -0.2885
H -1.3970 0.2297 0.9042
C -0.0758 -0.5187 -1.3308
C 0.9432 0.6060 -1.3877
H -1.0752 -0.1259 -1.5631
C -0.7654 -2.3484 0.0686
H -0.6592 -2.7846 1.0591
H -0.2827 2.1222 -0.4703
H 1.4413 2.4075 -0.2812
H 0.1567 -1.2880 -2.0673
H 1.9429 0.1846 -1.2640
H 0.9046 1.0860 -2.3662
C 0.6207 0.9432 1.0689
C -0.3919 -0.1921 1.0490
H -0.9069 2.5019 1.9841
S 0.2900 2.0971 2.4274

Structure: FCN1CCC[C@@H](S)C1

29
C12H11F2NO3
H -1.2812 0.9954 -0.0295
H -0.3558 -1.6310 -3.1603
C -1.0206 -1.2130 -2.4182
C -1.5383 -0.0209 -0.3414
H -2.0801 -1.3790 -2.5508
C 3.5802 0.2019 -0.7563
H -2.5485 -0.0188 -0.7549
H -2.2150 -1.2144 2.6464
F -3.7453 1.9644 3.6101
H -3.2882 1.2250 1.0742
C -0.5629 -0.5371 -1.3585
H 1.3546 -0.1972 -3.2438
N 5.0114 0.4502 -0.5484
H 0.7461 -0.2432 0.9974
O 5.4128 0.5145 0.6042
C -3.1517 0.5144 1.8749
F -5.2955 0.6720 2.7972
H 3.1658 0.1882 1.3387
O 5.7139 0.5766 -1.5406
C 0.8778 -0.2727 -1.1477
H -3.7676 -0.0080 3.8757
O -1.5047 -0.8774 0.8038
C 1.7461 -0.1405 -2.2383
C -2.3140 -0.5240 1.8191
C 3.0992 0.0932 -2.0522
H 3.7761 0.2026 -2.8846
C -3.9649 0.7227 3.0923
C 1.3986 -0.1384 0.1439
C 2.7516 0.0942 0.3476

Structure: C=C(CO/C=C/C(F)F)c1ccc([N+](=O)[O-])cc1

21
C7H11ClN2
C -0.2577 0.3760 0.4925
C -0.8186 -1.4028 -1.1249
H 1.6982 0.9615 -1.3434
C 1.3949 -1.3990 0.0299
C 0.8894 0.3255 -1.7056
H 1.7897 -2.0792 -0.7261
H 0.9945 -1.9863 0.8546
Cl -2.0000 0.8088 3.8457
H 1.2949 -0.3255 -2.4800
H -1.6018 -0.7973 -1.5820
N -0.8444 -0.1653 1.6271
C 0.3023 -0.5162 -0.5773
C -0.2958 1.7416 0.5545
H 0.0473 2.5065 -0.1163
H -0.4228 -2.0828 -1.8806
H -1.1154 2.9525 2.1277
C -1.2163 0.8610 2.3326
H 0.1276 0.9582 -2.1632
H -1.2634 -1.9910 -0.3241
N -0.9189 2.0447 1.7493
H 2.2164 -0.7909 0.4096

Structure: CC(C)(C)c1c[nH]c(Cl)n1

34
C11H14BrN7O
C 1.1809 -2.9826 0.4041
C 0.6507 -1.8827 1.2158
H -2.3265 0.3751 -0.0911
C -0.3029 -0.9444 0.7827
N 1.4096 -2.8290 -0.8433
C -0.8538 -0.8925 -0.6205
H -1.1274 4.1411 -0.2828
N 1.4700 3.9954 1.0843
C 1.0508 -1.7355 2.5507
C -0.2856 0.0378 2.8361
H 1.3359 4.9576 0.8150
C 0.7962 3.1092 0.2250
H -0.7839 -1.8827 -1.0723
H -2.5255 0.3431 -2.5100
H -0.6534 0.8188 3.4870
C 0.0548 0.0246 -1.4787
N -0.7624 0.0074 1.6023
C 1.1823 1.8493 -0.1809
H -3.9632 -0.3102 -1.7184
H 1.3960 -3.9317 0.8849
C -0.4761 3.2858 -0.3482
N 0.1716 1.3594 -0.9493
Br 2.3353 -2.9131 3.2925
H 2.4590 3.8069 1.1303
O 1.8885 -4.0169 -1.3944
H -0.3537 0.0915 -2.4850
H 2.0489 -3.7794 -2.3108
H 2.0740 1.2763 0.0071
N -2.2502 -0.5180 -0.5620
C -2.8954 -0.4589 -1.8633
N 0.6121 -0.7996 3.3623
H -2.7597 -1.4124 -2.3759
H 1.0511 -0.4077 -1.5364
N -0.8480 2.2180 -1.0568

Structure: CN[C@@H](Cn1cc(N)cn1)c1ncnc(Br)c1/C=N/O